Reaction energies, calculated (isolated molecules, 298.15 K, ±0.03 eV):

reaction: type; reaction enthalpy (eV); ΔG (eV)
CCCC(=O)NCCO = CCCC(=O)NCC=O + [H][H]: loss of hydrogen from the alcohol; 0.801; 0.398
CCCC(=O)NCCO + C = CCCC + O=CNCCO: exchange of groups with methane; 0.414; 0.330
CCCC(=O)NCCO + ClCl = CCCC(=O)NC(Cl)CO + Cl: chlorination of a saturated carbon; -1.358; -1.359
CCCC(=O)NCCO + ClCl = CCCC(=O)NCC(O)Cl + Cl: chlorination of a saturated carbon; -1.518; -1.490
CCCC(=O)NCN + O = CCCC(=O)O + NCN: hydrolysis of the C(=O)-N bond; 0.265; 0.229
CCCC(=O)NCN + ClCl = CCC(Cl)C(=O)NCN + Cl: chlorination of a saturated carbon; -1.275; -1.241
CCCC(=O)NCN + ClCl = CC(Cl)CC(=O)NCN + Cl: chlorination of a saturated carbon; -1.314; -1.290
CCCC(=O)NCO + C = CC(=O)NCO + CCC: exchange of groups with methane; 0.129; 0.030
CCCC(=O)NCO + C = CCCC + O=CNCO: exchange of groups with methane; 0.416; 0.338
CCCC(=O)NCO + O = CCCC(=O)O + NCO: hydrolysis of the C(=O)-N bond; 0.248; 0.177
CCCC(=O)NCO = CCCC(=O)NC=O + [H][H]: loss of hydrogen from the alcohol; 0.449; 0.067
CCCNC(=O)CC#N + ClCl = CCCNC(=O)C(Cl)C#N + Cl: chlorination of a saturated carbon; -0.870; -0.832
CCCNC(=O)CC#N + ClCl = N#CCC(=O)NCCCCl + Cl: chlorination of a saturated carbon; -1.261; -1.211
CCCNC(=O)CC#N + C = CCC + CNC(=O)CC#N: exchange of groups with methane; 0.215; 0.122
CCCNC(=O)CC#N + O = CCCNC(=O)CC(N)=O: addition of water to the C≡N bond; -0.871; -0.362
CCCNC(=O)CCC + ClCl = CCCNC(=O)C(Cl)CC + Cl: chlorination of a saturated carbon; -1.335; -1.288
CCCNC(=O)CCC + C = CCC + CCCC(=O)NC: exchange of groups with methane; 0.213; 0.101
CCCNC(=O)CCC + ClCl = CCCC(=O)NCCCCl + Cl: chlorination of a saturated carbon; -1.301; -1.259
CCCNC(=O)CCC + O = CCCC(=O)O + CCCN: hydrolysis of the C(=O)-N bond; 0.282; 0.217
CCCNC(=O)CS + ClCl = CC(Cl)CNC(=O)CS + Cl: chlorination of a saturated carbon; -1.409; -1.357
CCCNC(=O)CS + ClCl = O=C(CS)NCCCCl + Cl: chlorination of a saturated carbon; -1.253; -1.203
CCCNC(=O)CS + C = CCCNC(C)=O + CS: exchange of groups with methane; 0.157; 0.034
CCCNC(=O)CS + O = CCCN + O=C(O)CS: hydrolysis of the C(=O)-N bond; 0.406; 0.338
CCCNC(=O)CSC + ClCl = CSCC(=O)NCCCCl + Cl: chlorination of a saturated carbon; -1.276; -1.240
CCCNC(=O)CSC + OO = CCCNC(=O)CS(C)=O + O: oxidation of the sulfur atom with hydrogen peroxide; -2.343; -2.269
CCCNC(=O)CSC + O = CCCN + CSCC(=O)O: hydrolysis of the C(=O)-N bond; 0.416; 0.337
CCCNC(=O)CSC + ClCl = CSCC(=O)NCC(C)Cl + Cl: chlorination of a saturated carbon; -1.442; -1.400
CCNC(=O)CC + ClCl = CCNC(=O)CCCl + Cl: chlorination of a saturated carbon; -1.259; -1.219
CCNC(=O)CC + ClCl = CCNC(=O)C(C)Cl + Cl: chlorination of a saturated carbon; -1.323; -1.281
CCNC(=O)CC + C = CC + CCC(=O)NC: exchange of groups with methane; 0.205; 0.147
CCNC(=O)CC + O = CCC(=O)O + CCN: hydrolysis of the C(=O)-N bond; 0.245; 0.198
CCNC(=O)CC(C)=O + NO = CCNC(=O)CC(C)=NO + O: oxime formation; -0.503; -0.419
CCNC(=O)CC(C)=O + ClCl = CCNC(=O)CC(=O)CCl + Cl: chlorination of a saturated carbon; -1.050; -1.019
CCNC(=O)CC(C)=O + CO = CCNC(=O)CC(C)(O)OC: addition of methanol to the carbonyl group; -0.505; 0.095
CCNC(=O)CC(C)=O + O = CC(=O)CC(=O)O + CCN: hydrolysis of the C(=O)-N bond; 0.399; 0.337
CCNC(=O)CC1CC1 + O = CCN + O=C(O)CC1CC1: hydrolysis of the C(=O)-N bond; 0.299; 0.237
CCNC(=O)CC1CC1 + ClCl = CCNC(=O)C(Cl)C1CC1 + Cl: chlorination of a saturated carbon; -1.286; -1.260
CCNC(=O)CC1CC1 + [H][H] = CCCCC(=O)NCC: opening of the three-membered ring with hydrogen; -1.568; -1.237
CCNC(=O)CC1CC1 + C = CC + CNC(=O)CC1CC1: exchange of groups with methane; 0.201; 0.134
CCNC(=O)CCO = CCNC(=O)CC=O + [H][H]: loss of hydrogen from the alcohol; 0.844; 0.453
CCNC(=O)CCO + C = CCNC(C)=O + CCO: exchange of groups with methane; 0.238; 0.095
CCNC(=O)CCO + C = CC + CNC(=O)CCO: exchange of groups with methane; 0.199; 0.139
CCNC(=O)CCO + ClCl = CC(Cl)NC(=O)CCO + Cl: chlorination of a saturated carbon; -1.367; -1.334
CCNC(=O)CN=[N+]=[N-] + ClCl = CC(Cl)NC(=O)CN=[N+]=[N-] + Cl: chlorination of a saturated carbon; -1.355; -1.321
CCNC(=O)CN=[N+]=[N-] + C = CCNC(C)=O + CN=[N+]=[N-]: exchange of groups with methane; 0.168; 0.043
CCNC(=O)CN=[N+]=[N-] + ClCl = [N-]=[N+]=NCC(=O)NCCCl + Cl: chlorination of a saturated carbon; -1.251; -1.212
CCNC(=O)CN=[N+]=[N-] + [H][H] = CCNC(=O)CN + N#N: reduction of the azide with hydrogen; -3.397; -3.466